**Isomers of C6H10O, calculated (isolated molecules, 298.15 K, ±0.3 kcal/mol)**

isomer	ΔH relative to the lowest isomer listed (kcal/mol)
CC(C)C#CCO	28.4
O=CCC1CCC1	10.9
CC(C)CC#CO	33.8
CCCC#COC	45.8
CCC(=C=O)CC	5.5
CC(=C=O)C(C)C	4.1
CCCC(C)=C=O	5.6
C=CC(=O)CCC	0.0
CC(C)CC=C=O	4.1
CCC#CCOC	39.1
CCC#CCCO	26.0
C=CCC(=O)CC	0.6